# Calculated electron affinities of radicals (gas phase, 298.15 K, ±0.5 kcal/mol)

radical	anion	electron affinity (kcal/mol)
CC(C)CNC(=O)[C](N)C1CC1	CC(C)CNC(=O)[C-](N)C1CC1	19.2
CC(C)[C](N)C(=O)NCC(C)(C)C	CC(C)[C-](N)C(=O)NCC(C)(C)C	21.8
CC(C)[C](N)C(=O)NCN(C)C	CC(C)[C-](N)C(=O)NCN(C)C	23.3
CC(C)[C](N)C(=O)NCC1CC1	CC(C)[C-](N)C(=O)NCC1CC1	23.3
CC(C)[C](N)C(=O)NCS	CC(C)[C-](N)C(=O)NCS	30.1
CC(C)[C](N)C(=O)NCF	CC(C)[C-](N)C(=O)NCF	31.2
CC(C)[C](N)C(=O)NCC(F)(F)F	CC(C)[C-](N)C(=O)NCC(F)(F)F	31.4
CC(C)[C](N)C(=O)NC[N+](=O)[O-]	CC(C)[C-](N)C(=O)NC[N+](=O)[O-]	36.0
CC(C)CNC(=O)C([NH])C1CC1	CC(C)CNC(=O)C([NH-])C1CC1	37.1
CC(C)C([NH])C(=O)NCC1CC1	CC(C)C([NH-])C(=O)NCC1CC1	37.3
CC(C)C([NH])C(=O)NCN(C)C	CC(C)C([NH-])C(=O)NCN(C)C	38.2
CC(C)C([NH])C(=O)NCC(C)(C)C	CC(C)C([NH-])C(=O)NCC(C)(C)C	39.1
CC(C)C(N)C(=O)N[CH]C(=O)O	CC(C)C(N)C(=O)N[CH-]C(=O)O	39.1
CC(C)[C](N)C(=O)NCS(C)(=O)=O	CC(C)[C-](N)C(=O)NCS(C)(=O)=O	39.2
CC(C)C([NH])C(=O)NCF	CC(C)C([NH-])C(=O)NCF	40.1
CC(C)CNC(=O)[C](N)C(N)=O	CC(C)CNC(=O)[C-](N)C(N)=O	42.9
CC(C)CNC(=O)[C](N)C(F)(F)F	CC(C)CNC(=O)[C-](N)C(F)(F)F	44.2
CC(C)C(N)C(=O)N[CH]S(C)(=O)=O	CC(C)C(N)C(=O)N[CH-]S(C)(=O)=O	47.3
CC(C)CNC(=O)C([NH])C(F)(F)F	CC(C)CNC(=O)C([NH-])C(F)(F)F	50.0
[CH2]S(=O)(=O)CNC(=O)C(N)C(C)C	[CH2-]S(=O)(=O)CNC(=O)C(N)C(C)C	55.8
CC(C)C(N)C(=O)NC[S]	CC(C)C(N)C(=O)NC[S-]	59.0
CC(C)C[N]C(=O)C(N)C1CC1	CC(C)C[N-]C(=O)C(N)C1CC1	67.3
CC(C)C(N)C(=O)[N]CC(C)(C)C	CC(C)C(N)C(=O)[N-]CC(C)(C)C	67.4
CC(C)C(N)C(=O)[N]CC1CC1	CC(C)C(N)C(=O)[N-]CC1CC1	68.2
CC(C)C(N)C(=O)[N]CN(C)C	CC(C)C(N)C(=O)[N-]CN(C)C	69.0
CC(C)C(N)C(=O)[N]CS	CC(C)C(N)C(=O)[N-]CS	72.7
CC(C)C[N]C(=O)C(N)C(F)(F)F	CC(C)C[N-]C(=O)C(N)C(F)(F)F	74.7
CC(C)C(N)C(=O)[N]CF	CC(C)C(N)C(=O)[N-]CF	75.6
CC(C)C[N]C(=O)C(N)C(N)=O	CC(C)C[N-]C(=O)C(N)C(N)=O	76.8
CC(C)CNC(=O)C(N)C([NH])=O	CC(C)CNC(=O)C(N)C([NH-])=O	80.0
CC(C)C(N)C(=O)[N]CC(F)(F)F	CC(C)C(N)C(=O)[N-]CC(F)(F)F	80.3
CC(C)C(N)C(=O)[N]C[N+](=O)[O-]	CC(C)C(N)C(=O)[N-]C[N+](=O)[O-]	84.8
CC(C)C(N)C(=O)[N]CS(C)(=O)=O	CC(C)C(N)C(=O)[N-]CS(C)(=O)=O	85.6
CC(C)C(N)C(=O)[N]CC(=O)O	CC(C)C(N)C(=O)[N-]CC(=O)O	88.1
CC(C)C(N)C(=O)NCC([O])=O	CC(C)C(N)C(=O)NCC(=O)[O-]	93.2